Computed proton affinities (isolated molecules, 298.15 K, ±2 kJ/mol):

C=Cc1cccc(-c2ccncc2)c1

ion formed: atom; proton affinity (kJ/mol)
- C=Cc1cccc(-c2cc[nH+]cc2)c1: N; 958.0

Cc1ccc(C(C)N)cc1

- Cc1ccc(C(C)[NH3+])cc1: N; 936.7

CC(=O)OCP

- CC(=O)OC[PH3+]: P; 861.7
- CC(=[OH+])OCP: O; 821.9
- CC(=O)[OH+]CP: O; 744.3

NC(=O)CC(=O)OCCc1ccccc1

- NC(=[OH+])CC(=O)OCCc1ccccc1: O; 914.0

CCc1cc(C)cc(Cl)n1

- CCc1cc(C)cc(Cl)[nH+]1: N; 938.5

FC(F)(F)c1nc(Cc2ccccc2)cs1

- FC(F)(F)c1[nH+]c(Cc2ccccc2)cs1: N; 894.1

O=C(CC(=O)c1ccccc1)B(O)O

- O=C(CC(=[OH+])c1ccccc1)B(O)O: O; 895.2
- O=C(CC(=[OH+])B(O)O)c1ccccc1: O; 840.1

OB(O)c1ccc(-c2ccco2)[nH]1

- OB([OH2+])c1ccc(-c2ccco2)[nH]1: O; 778.8

CCN1CCOC(S(C)(=O)=O)C1

- CC[NH+]1CCOC(S(C)(=O)=O)C1: N; 968.2
- CCN1CC[OH+]C(S(C)(=O)=O)C1: O; 811.9

CC(C)(C)C1CN(C(=O)O)CCO1

- CC(C)(C)C1CN(C(O)=[OH+])CCO1: O; 866.3
- CC(C)(C)C1CN(C(=O)O)CC[OH+]1: O; 824.1

CC#CC=C(C)S(C)=O

- CC#CC=C(C)S(C)=[OH+]: O; 906.1